**Bond lengths and angles, computed (isolated molecules, atoms numbered as in the SMILES, hydrogens last)**

OCC1CCN(O)CC1:

bond: length (Å)
O1-C2: 1.422
C2-C3: 1.513
C3-C4: 1.525
C4-C5: 1.520
C5-N6: 1.458
N6-O7: 1.442
N6-C8: 1.459
C8-C9: 1.519
C9-C3: 1.524

angle: value (degrees)
O1-C2-C3: 108.4
C2-C3-C4: 110.7
C2-C3-C9: 111.8
C4-C3-C9: 109.5
C3-C4-C5: 111.0
C4-C5-N6: 109.4
C5-N6-O7: 105.6
C5-N6-C8: 110.3
O7-N6-C8: 105.9
N6-C8-C9: 109.4
C8-C9-C3: 111.0

C[C@H](CCc1ccccc1)CC(F)(F)F:

bond: length (Å)
C1-C2: 1.525
C2-C3: 1.530
C3-C4: 1.532
C4-C5: 1.505
C5:C6: 1.396
C6:C7: 1.389
C7:C8: 1.392
C8:C9: 1.389
C9:C10: 1.392
C2-C11: 1.529
C11-C12: 1.505
C12-F13: 1.341
C12-F14: 1.341
C12-F15: 1.339
C10:C5: 1.393

angle: value (degrees)
C1-C2-C3: 111.5
C1-C2-C11: 112.5
C3-C2-C11: 107.8
C2-C3-C4: 114.8
C3-C4-C5: 112.5
C4-C5-C6: 120.2
C4-C5-C10: 121.4
C6-C5-C10: 118.4
C5-C6-C7: 120.9
C6-C7-C8: 120.1
C7-C8-C9: 119.6
C8-C9-C10: 120.1
C9-C10-C5: 120.9
C2-C11-C12: 115.7